## Conformers, calculated (isolated molecules, atoms numbered as in the SMILES, hydrogens last, ±0.4 kJ/mol)

### CO[C@]12CCC[C@H]1C[C@@H]2C(N)=O

| conformer | shape | relative energy (kJ/mol) |
| --- | --- | --- |
| 1 | C1-O2-C3-C4 -62°; C8-C9-C10-N11 -68°; C9-C10-N11-H26 -176°; hydrogen bond N11-H···O2 2.04 Å | 0.0 |
| 2 | C1-O2-C3-C4 65°; C8-C9-C10-N11 -159°; C9-C10-N11-H26 34°; hydrogen bond N11-H···O2 2.12 Å | 2.2 |
| 3 | C1-O2-C3-C4 -56°; C8-C9-C10-N11 154°; C9-C10-N11-H26 -173° | 10.6 |

### CO[C@]12CCC[C@@H]1C[C@H]2C(N)=O

| conformer | shape | relative energy (kJ/mol) |
| --- | --- | --- |
| 1 | C1-O2-C3-C4 -76°; C8-C9-C10-N11 -170°; C9-C10-N11-H26 -176° | 0.0 |
| 2 | C1-O2-C3-C4 -73°; C8-C9-C10-N11 -118°; C9-C10-N11-H26 6° | 2.4 |
| 3 | C1-O2-C3-C4 161°; C8-C9-C10-N11 -171°; C9-C10-N11-H26 -169° | 15.7 |